## Calculated proton affinities (isolated molecules, 298.15 K, machine-learned potential, ±1.9 kJ/mol)

### CN(C)C=CCC=O

ion formed: atom, proton affinity (kJ/mol)
C[NH+](C)C=CCC=O: N, 955

### COC=CC(N)C=O

COC=CC([NH3+])C=O: N, 933
C[OH+]C=CC(N)C=O: O, 770

### COC=CCC=O

COC=CCC=[OH+]: O, 857
C[OH+]C=CCC=O: O, 777

### CP(C)C(C=O)C=CN

C[PH+](C)C(C=O)C=CN: P, 968
CP(C)C(C=O)C=C[NH3+]: N, 929

### CP(C)C=CCC=O

C[PH+](C)C=CCC=O: P, 959
CP(C)C=CCC=[OH+]: O, 821

### CS(=O)C=CCC=O

CS(=[OH+])C=CCC=O: O, 917